Calculated electron affinities of radicals (isolated molecules, 298.15 K, from a machine-learned potential, ±2 kJ/mol)

| radical | anion | electron affinity (kJ/mol) |
| --- | --- | --- |
| CN(C)C=C=CC[O] | CN(C)C=C=CC[O-] | 196 |
| CN(C)C=C=CB([O])O | CN(C)C=C=CB([O-])O | 279 |